Conformers of C=C(C)NC(=S)N[C@H]1CO1, calculated (isolated molecules, atoms numbered as in the SMILES, hydrogens last, ±0.1 kcal/mol)

conformer: shape | energy above the lowest (kcal/mol)
1: C1-C2-N4-C5 32°; C2-N4-C5-S6 -177°; N4-C5-N7-C8 172°; C5-N7-C8-C9 98° | 0.00
2: C1-C2-N4-C5 -30°; C2-N4-C5-S6 171°; N4-C5-N7-C8 172°; C5-N7-C8-C9 159° | 0.14
3: C1-C2-N4-C5 7°; C2-N4-C5-S6 5°; N4-C5-N7-C8 33°; C5-N7-C8-C9 -150°; hydrogen bond N4-H···O10 2.14 Å | 1.51
4: C1-C2-N4-C5 -142°; C2-N4-C5-S6 5°; N4-C5-N7-C8 22°; C5-N7-C8-C9 -149°; hydrogen bond N4-H···O10 2.23 Å | 1.75
5: C1-C2-N4-C5 -156°; C2-N4-C5-S6 179°; N4-C5-N7-C8 179°; C5-N7-C8-C9 99° | 3.10